# Calculated acidities of Cc1ccc2nc([N+](=O)[O-])[nH]c2c1 (gas phase, 298.15 K, from a machine-learned potential, ±2 kJ/mol)

ion formed: atom; deprotonation enthalpy (kJ/mol)
Cc1ccc2nc([N+](=O)[O-])[n-]c2c1: N; 1363.5